Reaction enthalpies from bond strengths (computed, gas phase, 298.15 K, bond dissociation enthalpies in kJ/mol, ±2 kJ/mol):

CCc1cccc(C(=O)NCS)c1 + [H][H] -> CS + CCc1cccc(C(N)=O)c1: ΔH -49.8 kJ/mol
  broken: C-N in CCc1cccc(C(=O)NCS)c1 373.2, H-H in [H][H] 435.4
  formed: C-H in CS 396.7, N-H in CCc1cccc(C(N)=O)c1 461.7

CC(C)C(O)C=CC(=O)P(C)C + O -> CP(C)C(=O)C=CO + CC(C)CO: ΔH 11.2 kJ/mol
  broken: C-C in CC(C)C(O)C=CC(=O)P(C)C 410.6, O-H in O 496.4
  formed: C-O in CP(C)C(=O)C=CO 497.3, C-H in CC(C)CO 398.5